# Calculated reaction enthalpies from bond strengths (gas phase, 298.15 K, bond dissociation enthalpies in kJ/mol, ±2 kJ/mol)

C#CCCS(C)=O + OO -> CS(=O)CCO + C#CO; broken C-C in C#CCCS(C)=O 514.7, O-O in OO 209.5; formed C-O in CS(=O)CCO 397.8, C-O in C#CO 512.3; ΔH 724.2 - 910.1 = -185.9 kJ/mol

C#CCNC(=O)CS + CCl -> CNC(=O)CS + C#CCCl; broken N-C in C#CCNC(=O)CS 351.8, C-Cl in CCl 349.7; formed N-C in CNC(=O)CS 403.6, C-Cl in C#CCCl 291.3; ΔH 701.5 - 694.9 = 6.6 kJ/mol

CSc1cocc1C(C)(C)C + CCl -> CSC + CC(C)(C)c1cocc1Cl; broken S-C in CSc1cocc1C(C)(C)C 383.9, C-Cl in CCl 349.7; formed S-C in CSC 304.5, C-Cl in CC(C)(C)c1cocc1Cl 419.7; ΔH 733.6 - 724.2 = 9.4 kJ/mol